Geometry and vibrations (computed, isolated molecules, Å, at the energy minimum)

CC(=O)N[C@@]1(N)CCC[C@@]2(C(F)F)CCOC[C@@H]21, C12H20F2N2O2

Frequencies (harmonic, cm-1): 26, 56, 79, 89, 92, 142, 145, 178, 210, 227, 250, 285, 295, 314, 324, 339, 360, 374, 383, 388, 423, 452, 463, 484, 513, 522, 557, 582, 609, 639, 647, 732, 775, 816, 826, 871, 883, 905, 927, 954, 963, 996, 1008, 1015, 1033, 1052, 1058, 1067, 1073, 1086, 1096, 1116, 1123, 1147, 1156, 1169, 1189, 1222, 1233, 1253, 1266, 1274, 1278, 1330, 1341, 1349, 1364, 1372, 1379, 1383, 1383, 1391, 1397, 1406, 1418, 1431, 1449, 1479, 1482, 1493, 1494, 1500, 1512, 1513, 1525, 1539, 1674, 1729, 2986, 3027, 3032, 3039, 3049, 3051, 3054, 3058, 3088, 3097, 3102, 3106, 3108, 3114, 3145, 3148, 3189, 3485, 3567, 3638
Zero-point energy: 8.892 eV
Entropy at 298.15 K (vibrations below 60 cm^-1 counted as 60): 544.7 J/(mol K)
Rotational constants (GHz): 0.712, 0.306, 0.264

38
CC(=O)N[C@@]1(N)CCC[C@@]2(C(F)F)CCOC[C@@H]21 C12H20F2N2O2
C 0.464 1.355 -3.087
H -0.396 -2.465 1.198
F -1.132 -1.096 -2.620
O 1.614 0.987 -2.339
C 0.292 0.363 -0.419
C 1.344 -0.073 -1.440
H 2.293 -0.292 -0.954
C -0.673 1.805 -2.181
H 2.155 -0.014 1.186
H -1.443 2.342 0.299
H 0.183 -2.276 -0.315
H 0.154 0.523 -3.721
C -2.159 0.517 1.176
C -0.837 0.088 1.797
H -0.328 0.966 2.203
C 1.709 -1.515 2.472
C -1.936 1.423 -0.032
H -0.362 2.720 -1.671
H 0.780 2.176 -3.726
C 0.120 -0.567 0.792
H -0.996 -0.607 2.622
N -0.409 -1.853 0.389
O 0.882 -2.293 2.927
H 3.041 -1.231 4.098
H -1.551 2.046 -2.781
H -2.885 1.715 -0.482
H -2.738 -0.364 0.898
H 3.729 -0.689 2.553
N 1.450 -0.687 1.429
H 1.032 -0.964 -1.989
C -1.843 -0.375 -1.703
H -2.216 -1.077 -0.968
H -2.749 1.049 1.923
C 3.109 -1.443 3.034
C -1.036 0.776 -1.097
H 3.575 -2.418 2.918
F -2.911 0.140 -2.385
H 0.678 1.305 -0.006

CC(=O)N[C@@]1(N)CCC[C@@]2(C(F)F)CCOC[C@H]21, C12H20F2N2O2

Frequencies (harmonic, cm-1): 52, 59, 68, 77, 108, 114, 163, 178, 192, 240, 251, 278, 296, 302, 317, 336, 358, 367, 384, 394, 407, 445, 469, 491, 525, 531, 552, 558, 593, 643, 664, 698, 750, 812, 854, 869, 895, 916, 929, 937, 982, 1004, 1006, 1028, 1030, 1052, 1056, 1060, 1066, 1086, 1098, 1109, 1122, 1141, 1160, 1179, 1200, 1215, 1230, 1254, 1270, 1278, 1306, 1322, 1339, 1344, 1366, 1367, 1381, 1384, 1392, 1398, 1401, 1405, 1413, 1428, 1442, 1476, 1486, 1491, 1495, 1496, 1504, 1510, 1517, 1539, 1670, 1737, 2968, 2985, 3022, 3045, 3054, 3054, 3054, 3066, 3082, 3088, 3103, 3105, 3110, 3128, 3130, 3160, 3183, 3480, 3563, 3635
Zero-point energy: 8.885 eV
Entropy at 298.15 K (vibrations below 60 cm^-1 counted as 60): 547.6 J/(mol K)
Rotational constants (GHz): 0.620, 0.334, 0.306

38
CC(=O)N[C@@]1(N)CCC[C@@]2(C(F)F)CCOC[C@H]21 C12H20F2N2O2
H -3.612 -2.861 0.997
C 1.277 1.020 -0.198
H -1.807 0.531 1.331
C 2.625 0.306 -0.087
O -0.782 2.240 1.472
C 1.431 2.367 0.531
H 1.827 1.749 -2.147
H -2.886 -3.543 2.471
H 1.891 2.193 1.505
H -2.307 -1.635 -0.351
C -1.081 1.077 0.736
H 0.253 3.963 1.362
H -0.716 -1.716 -2.289
N 0.857 -2.025 -0.221
H -1.562 1.360 -0.212
O -0.673 -2.202 2.269
N -1.487 -1.658 0.229
H 0.391 0.191 -3.469
H -1.417 -0.163 -1.852
C 0.150 0.198 0.485
C 0.975 1.245 -1.687
F 2.906 0.014 1.213
C 0.648 -0.042 -2.435
H 2.100 3.011 -0.040
H -3.469 -1.882 2.464
F 3.619 1.143 -0.516
H 1.516 -0.700 -2.467
H 0.607 -2.873 -0.716
H 0.127 1.927 -1.775
C -2.986 -2.650 1.861
C -0.512 -0.773 -1.776
C 0.110 3.070 0.757
H 0.507 -0.119 1.466
C -1.608 -2.164 1.484
H -0.352 3.374 -0.191
H 2.693 -0.615 -0.652
H 0.990 -2.277 0.752
C -0.240 -1.080 -0.303

CC(=O)N[C@@]1(N)CCC[C@]2(C(F)F)CCOC[C@@H]21, C12H20F2N2O2

Frequencies (harmonic, cm-1): 61, 61, 83, 93, 98, 121, 150, 170, 207, 234, 238, 271, 291, 302, 318, 329, 357, 362, 379, 418, 425, 440, 460, 499, 526, 535, 547, 575, 621, 650, 659, 691, 745, 826, 858, 878, 888, 901, 923, 944, 951, 987, 1017, 1023, 1039, 1043, 1051, 1058, 1060, 1081, 1101, 1119, 1131, 1144, 1155, 1186, 1194, 1207, 1238, 1245, 1268, 1273, 1306, 1314, 1330, 1345, 1361, 1368, 1380, 1385, 1390, 1395, 1400, 1401, 1409, 1425, 1430, 1477, 1488, 1490, 1496, 1500, 1510, 1516, 1522, 1534, 1666, 1738, 2994, 3026, 3028, 3033, 3048, 3051, 3057, 3080, 3086, 3097, 3102, 3105, 3112, 3128, 3143, 3158, 3165, 3483, 3568, 3628
Zero-point energy: 8.888 eV
Entropy at 298.15 K (vibrations below 60 cm^-1 counted as 60): 544.5 J/(mol K)
Rotational constants (GHz): 0.554, 0.405, 0.343

38
CC(=O)N[C@@]1(N)CCC[C@]2(C(F)F)CCOC[C@@H]21 C12H20F2N2O2
H 1.301 -1.404 2.258
H 1.275 -0.009 3.105
H 0.172 2.608 -0.260
H 2.054 1.399 0.421
H -1.780 -0.580 2.032
C -0.410 -0.702 0.324
H -2.759 -0.198 -2.066
H 4.103 1.048 -0.378
H 0.867 1.127 -1.595
H 4.793 -0.578 -0.166
F 0.860 -0.736 -2.255
N 0.741 -0.584 2.464
H -1.489 -1.314 -2.535
H -1.185 3.134 0.693
C -0.655 2.243 0.356
C 3.930 -0.019 -0.512
C -1.578 -1.240 1.194
H -1.908 -2.778 -0.709
H -1.286 -2.209 1.607
H -0.951 1.286 2.256
H 0.597 2.090 2.125
C -1.596 1.373 -0.475
C -2.570 -1.908 -0.786
H 0.178 -1.550 -0.025
H -3.528 -2.247 -1.174
O -2.803 -1.371 0.498
C -0.128 1.487 1.571
O 2.540 -1.698 0.468
C 0.154 0.379 -1.919
H -1.938 1.919 -1.356
H 3.794 -0.222 -1.574
C 2.705 -0.515 0.215
H -2.481 1.126 0.113
C -1.967 -0.839 -1.678
C -0.948 0.052 -0.918
N 1.783 0.437 0.526
F -0.406 0.846 -3.075
C 0.519 0.146 1.228

CC(=O)N[C@@]1(N)CCC[C@]2(C(F)F)CCOC[C@H]21, C12H20F2N2O2

Frequencies (harmonic, cm-1): 53, 63, 78, 89, 98, 131, 165, 172, 206, 220, 250, 276, 296, 314, 329, 350, 355, 362, 378, 388, 450, 458, 480, 509, 525, 551, 568, 578, 606, 647, 651, 688, 775, 808, 830, 871, 884, 910, 913, 933, 976, 986, 1005, 1019, 1026, 1047, 1059, 1066, 1076, 1085, 1107, 1113, 1128, 1152, 1165, 1183, 1199, 1204, 1236, 1247, 1266, 1282, 1289, 1332, 1336, 1344, 1365, 1368, 1377, 1384, 1387, 1393, 1404, 1410, 1414, 1432, 1442, 1478, 1483, 1494, 1496, 1501, 1508, 1513, 1520, 1544, 1677, 1744, 3023, 3032, 3033, 3037, 3045, 3048, 3052, 3053, 3081, 3089, 3107, 3112, 3116, 3122, 3126, 3148, 3165, 3494, 3575, 3614
Zero-point energy: 8.899 eV
Entropy at 298.15 K (vibrations below 60 cm^-1 counted as 60): 542.5 J/(mol K)
Rotational constants (GHz): 0.621, 0.340, 0.326

38
CC(=O)N[C@@]1(N)CCC[C@]2(C(F)F)CCOC[C@H]21 C12H20F2N2O2
C 0.517 -0.073 0.946
C 1.380 -1.331 1.064
C -1.743 0.966 1.176
C 0.936 0.904 -0.165
H -1.880 2.911 0.273
H -2.240 -1.570 2.356
H 0.530 -0.720 -1.493
H 0.467 2.659 0.912
H 1.268 -1.999 0.204
F -0.886 -2.134 -0.634
H 1.910 -0.577 -4.003
C -0.269 -2.438 2.323
C 0.957 -0.067 -3.861
H -1.722 -0.389 -1.047
H -0.490 -3.139 1.513
C 1.069 0.839 -2.657
C -1.204 -1.241 2.281
O 1.487 1.982 -2.743
H 2.564 1.985 -0.648
H 0.726 0.485 1.863
H 2.936 0.481 -0.170
C -1.613 -1.054 -0.196
H 0.763 0.542 -4.738
H -2.820 0.790 1.208
H 0.177 -0.817 -3.747
F -2.851 -1.534 0.101
H -0.375 -2.965 3.269
H 2.426 -1.047 1.150
H -0.993 -0.613 3.149
C 0.118 2.192 -0.011
H 0.361 2.861 -0.834
C -1.384 1.960 0.073
N 0.687 0.274 -1.476
N 2.331 1.267 0.028
C -1.002 -0.374 1.029
H -1.762 1.625 -0.895
H -1.461 1.391 2.142
O 1.088 -2.032 2.258

Cc1cc([N+](=O)[O-])ccc1S, C7H7NO2S

Frequencies (harmonic, cm-1): 50, 75, 91, 190, 193, 238, 274, 298, 317, 386, 440, 517, 523, 537, 586, 704, 705, 758, 818, 848, 923, 927, 957, 982, 1020, 1064, 1088, 1138, 1159, 1234, 1292, 1329, 1384, 1417, 1440, 1496, 1501, 1517, 1582, 1628, 1656, 2741, 3030, 3093, 3136, 3192, 3221, 3238
Zero-point energy: 3.529 eV
Entropy at 298.15 K (vibrations below 60 cm^-1 counted as 60): 422.6 J/(mol K)
Rotational constants (GHz): 2.313, 0.551, 0.446

18
Cc1cc([N+](=O)[O-])ccc1S C7H7NO2S
H -1.388 0.417 1.480
C 0.405 -0.438 -1.263
H 2.538 -0.258 -1.426
H 2.822 0.683 0.859
H -2.349 -0.043 -1.851
C -0.730 -0.253 -0.455
O -0.127 1.255 3.305
C -2.113 -0.581 -0.931
N 0.880 1.131 2.622
C 0.724 0.588 1.271
C 1.677 -0.103 -0.790
S 0.341 -1.054 -2.909
C -0.545 0.261 0.825
O 2.008 1.428 2.986
C 1.848 0.419 0.480
H -2.222 -1.649 -1.132
H -0.918 -1.496 -2.892
H -2.848 -0.308 -0.179

C[C@@H]1C[C@H](C(=O)O)CCC1=O, C8H12O3

Frequencies (harmonic, cm-1): 33, 65, 129, 152, 171, 212, 280, 292, 336, 360, 407, 461, 488, 576, 600, 641, 697, 734, 756, 827, 893, 910, 925, 973, 994, 1020, 1084, 1108, 1131, 1135, 1159, 1174, 1200, 1250, 1279, 1288, 1310, 1328, 1351, 1365, 1374, 1398, 1418, 1429, 1479, 1493, 1498, 1504, 1511, 1774, 1816, 3001, 3024, 3032, 3038, 3048, 3058, 3097, 3107, 3123, 3125, 3138, 3772
Zero-point energy: 5.291 eV
Entropy at 298.15 K (vibrations below 60 cm^-1 counted as 60): 425.4 J/(mol K)
Rotational constants (GHz): 2.056, 0.703, 0.572

23
C[C@@H]1C[C@H](C(=O)O)CCC1=O C8H12O3
H 0.469 1.831 -1.647
H 1.536 1.058 1.113
H 0.684 2.939 -0.286
C -0.320 -0.805 0.277
H 1.055 -0.663 -1.359
C 1.478 0.932 0.031
O 1.888 -2.723 -0.208
H 2.539 -3.289 0.225
H -0.601 -1.834 0.054
H -1.389 -0.004 -1.386
H -3.050 -1.157 0.074
O -1.651 2.405 0.454
C 0.458 1.910 -0.555
H -0.302 -0.700 1.366
H 2.471 1.143 -0.362
H -3.499 0.540 -0.159
H -2.759 0.034 1.349
C 2.070 -1.482 0.294
C -2.756 -0.127 0.272
C -1.378 0.145 -0.299
C 1.077 -0.503 -0.277
C -0.939 1.583 -0.080
O 2.919 -1.233 1.108